Computed electron affinities of radicals (gas phase, 298.15 K, ±0.6 kcal/mol)

| radical | anion | electron affinity (kcal/mol) |
| --- | --- | --- |
| [CH2]C(=O)OC1CCCC1N=[N+]=[N-] | [CH2-]C(=O)OC1CCCC1N=[N+]=[N-] | 47.6 |
| [CH2]C(=O)OC1CCCC1OC(C)=O | [CH2-]C(=O)OC1CCCC1OC(C)=O | 46.8 |
| [CH2]C(=O)OC1CCCC1P(C)(C)=O | [CH2-]C(=O)OC1CCCC1P(C)(C)=O | 52.1 |
| [CH2]C(=O)OC1CCCC1S(C)(=O)=O | [CH2-]C(=O)OC1CCCC1S(C)(=O)=O | 54.4 |
| CC(=O)OC1CCC[C]1S(C)(=O)=O | CC(=O)OC1CCC[C-]1S(C)(=O)=O | 49.2 |
| [CH2]S(=O)(=O)C1CCCC1OC(C)=O | [CH2-]S(=O)(=O)C1CCCC1OC(C)=O | 54.1 |
| CC(C)(C)C1CCC[C]1C(=O)O | CC(C)(C)C1CCC[C-]1C(=O)O | 38.1 |
| CC(C)(C)C1CCCC1C([O])=O | CC(C)(C)C1CCCC1C(=O)[O-] | 78.9 |